Reaction thermochemistry (calculated, gas phase, 298.15 K, machine-learned potential, ±0.7 kcal/mol)

reaction: type; reaction enthalpy (kcal/mol)
CC(C)(C)c1cccc(C(O)(C#N)C[N+](=O)[O-])c1 → CC(C)(C)c1cccc(C(=O)C[N+](=O)[O-])c1 + C#N: reverse of the addition of hydrogen cyanide to the carbonyl group; 10.1
O=C(O)CO + O=C(O)NCBr → O=C(O)COC(=O)NCBr + O: reverse of the hydrolysis of the C(=O)-O bond; -1.0
C#Cc1ccc(C2(Cl)CC2)s1 + Cl → C#Cc1ccc(C2CC2)s1 + ClCl: reverse of the chlorination of a saturated carbon; 28.1
COc1ccc([N+](=O)[O-])cc1C(=O)O + O → COc1ccccc1C(=O)O + O[N+](=O)[O-]: reverse of the nitration of the aromatic ring with nitric acid; 29.0